Bonds broken and formed (computed, gas phase, 298.15 K, bond dissociation enthalpies in kJ/mol, machine-learned potential, ±2 kJ/mol):

COP(=O)(OC)OCC1CC1 + [H][H] (hydrogen) → COP(=O)(OC)OC (trimethyl phosphate) + C1CC1 (cyclopropane)
Broken: C-C in COP(=O)(OC)OCC1CC1 420.8, H-H in [H][H] (hydrogen) 435.4
Formed: C-H in COP(=O)(OC)OC (trimethyl phosphate) 417.6, C-H in C1CC1 (cyclopropane) 454.7
ΔH = 856.2 - 872.3 = -16.1 kJ/mol